## Calculated bonds broken and formed (gas phase, 298.15 K, bond dissociation enthalpies in kJ/mol, from a machine-learned potential, ±2 kJ/mol)

CCC(=O)c1cccc(S)c1 + O -> O=C(CO)c1cccc(S)c1 + C: ΔH 35 kJ/mol
  broken: C-C in CCC(=O)c1cccc(S)c1 355, O-H in O 496
  formed: C-O in O=C(CO)c1cccc(S)c1 378, C-H in C 438